Conformers, calculated (isolated molecules, atoms numbered as in the SMILES, hydrogens last, machine-learned potential, ±0.4 kJ/mol)

NC[C@H](C[N+](=O)[O-])c1ccc(N)cc1

conformer	shape	ΔE (kJ/mol)
1	H15-N1-C2-C3 -71°; N1-C2-C3-C4 -60°; C2-C3-C4-N5 176°; C3-C4-N5-O6 -52°; C2-C3-C8-C9 -122°	0.0
2	H15-N1-C2-C3 -172°; N1-C2-C3-C4 63°; C2-C3-C4-N5 177°; C3-C4-N5-O6 -56°; C2-C3-C8-C9 -95°	0.7
3	H15-N1-C2-C3 -85°; N1-C2-C3-C4 50°; C2-C3-C4-N5 57°; C3-C4-N5-O6 79°; C2-C3-C8-C9 54°	1.0
4	H15-N1-C2-C3 63°; N1-C2-C3-C4 -179°; C2-C3-C4-N5 59°; C3-C4-N5-O6 60°; C2-C3-C8-C9 -125°	2.3
5	H15-N1-C2-C3 61°; N1-C2-C3-C4 -179°; C2-C3-C4-N5 176°; C3-C4-N5-O6 -58°; C2-C3-C8-C9 -130°	2.8

CN(C)[C@H]1CCCCOC1

conformer	shape	ΔE (kJ/mol)
1	C1-N2-C4-C5 69°	0.0
2	C1-N2-C4-C5 -171°	0.0
3	C1-N2-C4-C5 156°	4.2
4	C1-N2-C4-C5 162°	9.0
5	C1-N2-C4-C5 -96°	14.1

CNc1ccc([Si](C)(C)C/C=N\O)o1

conformer	shape	ΔE (kJ/mol)
1	C1-N2-C3-C4 -16°; C5-C6-Si7-C8 -123°; C6-Si7-C10-C11 -60°; Si7-C10-C11-N12 -93°; C11-N12-O13-H30 -178°	0.0
2	C1-N2-C3-C4 14°; C5-C6-Si7-C8 0°; C6-Si7-C10-C11 -176°; Si7-C10-C11-N12 -92°; C11-N12-O13-H30 -178°	1.3
3	C1-N2-C3-C4 -15°; C5-C6-Si7-C8 -121°; C6-Si7-C10-C11 -180°; Si7-C10-C11-N12 -92°; C11-N12-O13-H30 -178°	1.8
4	C1-N2-C3-C4 -148°; C5-C6-Si7-C8 -2°; C6-Si7-C10-C11 -60°; Si7-C10-C11-N12 -93°; C11-N12-O13-H30 -178°	5.4
5	C1-N2-C3-C4 -150°; C5-C6-Si7-C8 124°; C6-Si7-C10-C11 -60°; Si7-C10-C11-N12 -94°; C11-N12-O13-H30 -178°	5.6

C=CCCOS(C)(=O)=O

conformer	shape	ΔE (kJ/mol)
1	C1-C2-C3-C4 1°; C2-C3-C4-O5 70°; C3-C4-O5-S6 -163°; C4-O5-S6-C7 -180°	0.0
2	C1-C2-C3-C4 -121°; C2-C3-C4-O5 65°; C3-C4-O5-S6 -178°; C4-O5-S6-C7 180°	0.1
3	C1-C2-C3-C4 -116°; C2-C3-C4-O5 -177°; C3-C4-O5-S6 179°; C4-O5-S6-C7 179°	0.2
4	C1-C2-C3-C4 -120°; C2-C3-C4-O5 -64°; C3-C4-O5-S6 -180°; C4-O5-S6-C7 178°	0.5
5	C1-C2-C3-C4 -115°; C2-C3-C4-O5 179°; C3-C4-O5-S6 74°; C4-O5-S6-C7 151°	1.0

19
C=CCCOS(C)(=O)=O conformer 1, 0.0 kJ/mol
C 0.1563 0.1289 2.3682
C 0.9544 -0.8840 2.0345
C 0.8736 -1.7004 0.7777
C -0.2131 -1.2998 -0.1868
O 0.1553 -0.0136 -0.7515
S -1.0245 0.7673 -1.4527
C -0.1007 2.1724 -1.9477
O -1.4604 0.0401 -2.5983
O -1.9844 1.1442 -0.4661
H -0.6398 0.4827 1.7269
H 0.2921 0.6414 3.3095
H 1.7420 -1.1755 2.7200
H 1.8344 -1.6751 0.2582
H 0.7039 -2.7477 1.0430
H -1.1766 -1.2027 0.3137
H -0.3017 -2.0097 -1.0064
H -0.7955 2.8203 -2.4745
H 0.2868 2.6625 -1.0606
H 0.6979 1.8489 -2.6070

19
C=CCCOS(C)(=O)=O conformer 2, 0.1 kJ/mol
C -2.8332 0.7796 -0.2337
C -1.9635 0.8683 0.7696
C -0.6949 1.6604 0.7168
C 0.5361 0.8096 0.9394
O 0.6215 -0.1151 -0.1724
S 1.8205 -1.1423 -0.0925
C 1.4887 -1.9916 -1.5896
O 1.6178 -2.0168 1.0153
O 3.0537 -0.4347 -0.1991
H -3.7374 0.1961 -0.1438
H -2.6606 1.2916 -1.1712
H -2.1604 0.3355 1.6942
H -0.6981 2.4214 1.5015
H -0.6098 2.1765 -0.2398
H 0.4637 0.2336 1.8625
H 1.4426 1.4122 0.9555
H 2.2564 -2.7553 -1.6768
H 0.5038 -2.4419 -1.5238
H 1.5532 -1.2872 -2.4123

19
C=CCCOS(C)(=O)=O conformer 3, 0.2 kJ/mol
C 3.2341 -1.6556 -0.8631
C 1.9632 -1.8482 -0.5164
C 0.8466 -0.9160 -0.8722
C 0.2408 -0.3128 0.3760
O -0.8719 0.5140 -0.0493
S -1.6567 1.2210 1.1290
C -2.8229 2.0793 0.1416
O -2.3207 0.2307 1.9104
O -0.7926 2.1517 1.7761
H 3.5299 -0.7938 -1.4470
H 4.0074 -2.3542 -0.5796
H 1.6989 -2.7222 0.0693
H 0.0629 -1.4524 -1.4103
H 1.2120 -0.1188 -1.5191
H -0.1373 -1.0812 1.0502
H 0.9576 0.3138 0.9046
H -3.4065 1.3556 -0.4176
H -3.4541 2.6303 0.8333
H -2.2905 2.7587 -0.5157

19
C=CCCOS(C)(=O)=O conformer 4, 0.5 kJ/mol
C 1.0615 1.3810 2.9278
C 0.8233 0.5046 1.9539
C 1.5969 0.4511 0.6732
C 0.7313 0.6661 -0.5495
O -0.1982 -0.4474 -0.6111
S -1.1958 -0.4109 -1.8389
C -2.0175 -1.9233 -1.5072
O -2.1020 0.6771 -1.6777
O -0.4503 -0.5206 -3.0493
H 1.8527 2.1142 2.8417
H 0.4760 1.3874 3.8354
H 0.0237 -0.2176 2.0675
H 2.3693 1.2217 0.6753
H 2.0962 -0.5145 0.5706
H 1.3233 0.6670 -1.4633
H 0.1578 1.5895 -0.4778
H -2.7584 -2.0404 -2.2934
H -1.2924 -2.7296 -1.5409
H -2.4973 -1.8554 -0.5365

CN(/C=C\c1ccc(C#N)cc1)CC(F)F

conformer	shape	ΔE (kJ/mol)
1	C1-N2-C3-C4 -23°; C3-C4-C5-C6 -37°; C1-N2-C13-C14 90°; N2-C13-C14-F15 -180°	0.0
2	C1-N2-C3-C4 -174°; C3-C4-C5-C6 -152°; C1-N2-C13-C14 -83°; N2-C13-C14-F15 64°	2.5
3	C1-N2-C3-C4 -179°; C3-C4-C5-C6 -145°; C1-N2-C13-C14 -88°; N2-C13-C14-F15 61°	2.7
4	C1-N2-C3-C4 179°; C3-C4-C5-C6 -37°; C1-N2-C13-C14 -85°; N2-C13-C14-F15 -175°	3.0

O=S(=O)(NC(F)(F)F)[C@H]1CC[C@H]2CCCC[C@@H]21

conformer	shape	ΔE (kJ/mol)
1	O1-S2-N4-C5 -153°; S2-N4-C5-F6 -53°; O1-S2-C9-C10 -46°; C11 on C12 equatorial; C9 on C17 equatorial	0.0
2	O1-S2-N4-C5 24°; S2-N4-C5-F6 53°; O1-S2-C9-C10 68°; C11 on C12 equatorial; C9 on C17 equatorial	2.0
3	O1-S2-N4-C5 135°; S2-N4-C5-F6 177°; O1-S2-C9-C10 48°; C11 on C12 equatorial; C9 on C17 equatorial	3.3
4	O1-S2-N4-C5 172°; S2-N4-C5-F6 -72°; O1-S2-C9-C10 -49°; C11 on C12 equatorial; C9 on C17 equatorial	4.4
5	O1-S2-N4-C5 2°; S2-N4-C5-F6 59°; O1-S2-C9-C10 53°; C11 on C12 equatorial; C9 on C17 equatorial	5.0